**Electron affinities of radicals (calculated, isolated molecules, 298.15 K, ±0.4 kcal/mol)**

radical	anion	electron affinity (kcal/mol)
C=C(C)C1[CH]C(=O)N1	C=C(C)C1[CH-]C(=O)N1	43.7
O=C([CH]F)CCO	O=C([CH-]F)CCO	51.3
O=C([CH]CO)CF	O=C([CH-]CO)CF	55.4
[O]CCC(=O)CF	O=C(CF)CC[O-]	59.0
C=C(C)C1CC(=O)[N]1	C=C(C)C1CC(=O)[N-]1	67.2
COC[N]C(=O)O	COC[N-]C(=O)O	70.0
COCNC([O])=O	COCNC(=O)[O-]	82.1